Geometry (calculated, gas phase, Å, at the energy minimum)

34
C10H21N2P
C 1.70 0.60 -1.18
C -2.07 -2.22 -1.15
C -2.31 -1.51 0.17
H -3.03 -2.55 -1.56
H -2.72 -2.21 0.90
C -1.33 -1.35 -2.17
C -0.09 -0.84 -1.47
C -0.41 -0.05 -0.19
H -1.46 1.71 0.48
H -3.06 -0.72 0.02
C 0.69 1.01 2.93
H 3.34 0.53 1.88
C -1.25 1.21 -0.47
H 0.47 -1.72 -1.13
H 1.06 1.62 3.76
C 3.08 1.56 1.60
H -0.71 1.92 -1.09
H -1.06 -1.94 -3.05
H -0.40 1.02 2.98
N -1.05 -0.99 0.73
H -2.19 0.98 -0.95
H 0.31 0.72 -2.69
C 1.03 0.33 0.20
H 1.48 -0.56 0.65
H 1.04 -0.01 3.05
H 3.61 1.83 0.69
H 2.69 0.15 -1.21
H -1.48 -3.12 -0.96
H 1.81 1.67 -1.38
H -1.96 -0.52 -2.51
H -1.24 -0.54 1.62
N 0.84 -0.01 -2.23
P 1.27 1.76 1.35
H 3.41 2.23 2.40
SMILES: CP(C)[C@@H]1CN[C@@H]2CCCN[C@]21C

34
C10H21N2P
H -2.53 1.93 -0.53
H 1.01 -2.82 -0.40
C 0.62 0.21 3.13
C -0.99 2.20 -2.03
C 2.58 -1.54 2.19
C 0.38 -0.94 0.57
H -1.89 -1.68 -0.58
C 1.06 -1.74 -0.57
H -0.19 -1.61 1.23
C -0.60 0.00 -0.18
H 0.98 0.61 -1.45
H 2.12 -1.46 -0.63
H 1.25 0.63 3.91
H -0.17 0.92 2.90
N -0.73 1.36 0.35
H -1.69 2.76 -2.65
H -1.43 3.24 -0.19
H -0.03 2.72 -2.08
H 3.26 -1.22 2.99
H 0.93 -1.50 -2.61
P 1.63 -0.07 1.62
N 0.34 -1.37 -1.80
C -0.81 0.78 -2.58
H -1.77 0.27 -2.71
H -2.71 -0.13 -0.77
C -1.48 2.22 -0.58
C -1.98 -0.67 -0.18
H -2.34 -0.72 0.85
H 0.20 1.75 0.45
H 3.18 -1.95 1.39
H 1.92 -2.31 2.58
C 0.04 0.03 -1.57
H 0.18 -0.72 3.49
H -0.33 0.81 -3.55
SMILES: CP(C)[C@@H]1CN[C@H]2CCCN[C@@]21C

34
C10H21N2P
H 0.56 -2.05 0.43
H 3.25 1.43 1.88
H 3.18 2.33 -1.97
C 2.19 1.98 -1.67
H 2.48 2.80 1.07
H -0.67 -1.39 -2.14
C -0.34 -0.25 -0.32
N -1.65 0.40 -0.19
C 0.75 0.12 1.84
N -0.27 -0.93 1.97
H 1.59 2.84 -1.36
H 0.61 0.88 2.60
H 1.02 -1.02 -1.83
C -0.36 -1.48 0.61
H -0.08 0.24 -2.42
H 1.73 1.52 -2.54
C 3.11 1.92 0.93
H 0.27 1.70 0.40
C 0.68 0.69 0.39
H -3.08 -1.21 1.41
H -1.65 1.26 -0.74
C -2.79 -0.44 -0.56
C -2.87 -1.60 0.42
H -1.15 -0.47 2.15
C -1.56 -2.38 0.42
H -2.72 -0.83 -1.58
H -3.69 0.18 -0.50
P 2.39 0.76 -0.31
H -3.70 -2.25 0.15
C 0.01 -0.62 -1.76
H 1.72 -0.35 2.01
H -1.56 -3.14 1.20
H -1.46 -2.90 -0.54
H 4.09 2.25 0.57
SMILES: CP(C)[C@@H]1CN[C@H]2CCCN[C@]21C

25
C7H15N2P
N -0.88 2.01 -0.78
H 2.27 1.34 -1.85
H -2.46 -0.78 2.06
H 0.78 1.67 -3.59
H 1.43 -1.34 2.27
H -2.09 0.69 0.25
C -0.06 -0.07 0.18
H 1.76 -2.50 0.95
H 1.99 -0.46 -0.34
H -1.67 2.49 -1.20
H -1.65 -2.03 2.99
C 1.06 -0.22 -0.85
H 0.83 -3.01 2.36
H 0.57 3.13 -1.80
C -1.26 0.64 -0.45
H -0.95 -0.41 2.91
H -1.58 0.07 -1.33
C 0.24 2.11 -1.65
H 0.84 -1.05 -1.53
C -1.49 -1.17 2.35
N 0.31 1.21 -2.82
P -0.56 -1.72 0.86
C 1.25 1.03 -1.68
H 0.29 0.56 1.01
C 1.02 -2.17 1.69
SMILES: CP(C)[C@@H]1CN[C@@H]2N[C@@H]2C1